Relaxed molecules: computed positions (Å); atoms in the order of the SMILES, hydrogens last

C1: at (-1.731, -1.542, -1.850)
S2: at (0.059, -1.352, -1.840)
O3: at (0.603, -2.509, -1.089)
C4: at (0.061, 0.114, -0.776)
N5: at (-0.427, 1.161, -1.434)
C6: at (-0.456, 2.338, -0.812)
C7: at (0.018, 2.507, 0.481)
C8: at (0.532, 1.406, 1.150)
C9: at (0.566, 0.157, 0.528)
C10: at (1.113, -1.065, 1.242)
C11: at (1.579, -0.755, 2.592)
N12: at (1.939, -0.489, 3.657)
H13: at (-2.060, -1.757, -0.835)
H14: at (-1.943, -2.385, -2.503)
H15: at (-2.178, -0.630, -2.235)
H16: at (-0.864, 3.167, -1.372)
H17: at (-0.012, 3.476, 0.955)
H18: at (0.908, 1.508, 2.159)
H19: at (0.357, -1.845, 1.305)
H20: at (1.933, -1.506, 0.678)

Bonds of each atom but hydrogen, with their lengths:
C1: S2 1.800, H13 1.088, H14 1.087, H15 1.086
S2: C1 1.800, O3 1.483, C4 1.811
O3: S2 1.483
C4: S2 1.811, N5 1.329, C9 1.399
N5: C4 1.329, C6 1.332
C6: N5 1.332, C7 1.387, H16 1.080
C7: C6 1.387, C8 1.387, H17 1.079
C8: C7 1.387, C9 1.396, H18 1.082
C9: C4 1.399, C8 1.396, C10 1.517
C10: C9 1.517, C11 1.461, H19 1.088, H20 1.089
C11: C10 1.461, N12 1.155
N12: C11 1.155

Double bond: S2=O3
Triple bond: C11#N12
Aromatic bonds: C4:N5, C4:C9, N5:C6, C6:C7, C7:C8, C8:C9

SMILES: C[S@](=O)c1ncccc1CC#N


C1: at (0.791, 0.401, -2.772)
N2: at (1.282, 0.190, -1.421)
C3: at (0.813, -0.996, -0.726)
C4: at (-0.645, -0.943, -0.311)
C5: at (-1.763, -1.133, -1.365)
C6: at (-2.543, -1.954, -0.315)
C7: at (-1.207, -2.177, 0.428)
C8: at (1.921, 1.234, -0.828)
O9: at (2.117, 2.290, -1.413)
C10: at (2.390, 1.070, 0.612)
C11: at (1.244, 1.255, 1.566)
C12: at (0.296, 2.241, 1.548)
C13: at (-0.676, 2.090, 2.575)
C14: at (-0.451, 0.990, 3.353)
S15: at (0.945, 0.143, 2.841)
H16: at (1.501, 1.013, -3.318)
H17: at (-0.175, 0.911, -2.777)
H18: at (0.681, -0.567, -3.256)
H19: at (0.967, -1.855, -1.387)
H20: at (1.426, -1.163, 0.157)
H21: at (-0.828, -0.041, 0.276)
H22: at (-2.235, -0.244, -1.780)
H23: at (-1.420, -1.770, -2.182)
H24: at (-3.091, -2.827, -0.657)
H25: at (-3.209, -1.316, 0.264)
H26: at (-0.717, -3.089, 0.083)
H27: at (-1.207, -2.158, 1.515)
H28: at (3.136, 1.848, 0.763)
H29: at (2.873, 0.108, 0.775)
H30: at (0.299, 3.036, 0.817)
H31: at (-1.501, 2.769, 2.732)
H32: at (-1.016, 0.645, 4.203)

Bonds of each atom but hydrogen, with their lengths:
C1: N2 1.453, H16 1.085, H17 1.092, H18 1.088
N2: C1 1.453, C3 1.452, C8 1.360
C3: N2 1.452, C4 1.517, H19 1.095, H20 1.088
C4: C3 1.517, C5 1.548, C7 1.544, H21 1.092
C5: C4 1.548, C6 1.544, H22 1.089, H23 1.091
C6: C5 1.544, C7 1.545, H24 1.086, H25 1.089
C7: C4 1.544, C6 1.545, H26 1.091, H27 1.087
C8: N2 1.360, O9 1.223, C10 1.523
O9: C8 1.223
C10: C8 1.523, C11 1.503, H28 1.088, H29 1.089
C11: C10 1.503, C12 1.368, S15 1.718
C12: C11 1.368, C13 1.422, H30 1.080
C13: C12 1.422, C14 1.366, H31 1.080
C14: C13 1.366, S15 1.711, H32 1.077
S15: C11 1.718, C14 1.711

Double bond: C8=O9
Aromatic bonds: C11:C12, C11:S15, C12:C13, C13:C14, C14:S15

SMILES: CN(CC1CCC1)C(=O)Cc1cccs1


N1: at (-2.698, 1.203, 0.216)
C2: at (-1.880, 0.536, -0.256)
C3: at (-0.794, -0.271, -0.808)
C4: at (0.551, 0.271, -0.345)
C5: at (0.906, -0.038, 1.090)
O6: at (1.668, -1.176, 0.618)
O7: at (1.612, -0.613, -0.768)
H8: at (-0.896, -1.302, -0.473)
H9: at (-0.845, -0.258, -1.895)
H10: at (0.719, 1.287, -0.696)
H11: at (1.555, 0.699, 1.560)
H12: at (0.102, -0.340, 1.757)

Bonds of each atom but hydrogen, with their lengths:
N1: C2 1.156
C2: N1 1.156, C3 1.461
C3: C2 1.461, C4 1.522, H8 1.089, H9 1.088
C4: C3 1.522, C5 1.510, O7 1.444, H10 1.088
C5: C4 1.510, O6 1.449, H11 1.089, H12 1.087
O6: C5 1.449, O7 1.497
O7: C4 1.444, O6 1.497

Triple bond: N1#C2

SMILES: N#CC[C@H]1COO1